## Reaction enthalpies from bond strengths, computed (isolated molecules, 298.15 K, bond dissociation enthalpies in kJ/mol, machine-learned potential, ±2 kJ/mol)

O=C(O)c1nc(Cl)cs1 + ammonia (N) → NC(=O)O + Clc1cscn1; broken C-C in O=C(O)c1nc(Cl)cs1 437, N-H in ammonia (N) 449; formed C-N in NC(=O)O 435, C-H in Clc1cscn1 470; ΔH 886 - 905 = -19 kJ/mol

O=C(O)c1nc(O)cs1 + water (O) → hydrogen peroxide (OO) + O=Cc1nc(O)cs1; broken O-C in O=C(O)c1nc(O)cs1 458, O-H in water (O) 496; formed O-O in hydrogen peroxide (OO) 210, C-H in O=Cc1nc(O)cs1 387; ΔH 954 - 597 = 357 kJ/mol